Electron affinities of radicals (computed, isolated molecules, 298.15 K, ±3 kJ/mol):

| radical | anion | electron affinity (kJ/mol) |
| --- | --- | --- |
| CCc1ocnc1C[N]c1cc(O)cnn1 | CCc1ocnc1C[N-]c1cc(O)cnn1 | 251 |
| CCc1ocnc1CNc1cc([O])cnn1 | CCc1ocnc1CNc1cc([O-])cnn1 | 324 |